Fish of single atoms of Na, Na14, computed

Start (Å):
Na (4.40, 1.09, 0.06); Na (2.32, 2.11, 0.12); Na (0.46, 3.10, -0.08); Na (-1.48, 2.06, -0.09); Na (-3.10, 0.49, 0.05); Na (-4.95, -0.93, 0.05); Na (-6.47, -2.23, 0.07); Na (-6.62, 0.11, 0.05); Na (-6.43, 2.37, -0.07); Na (-5.00, 0.92, -0.07); Na (-1.49, -2.05, 0.04); Na (0.34, -3.05, -0.01); Na (2.48, -2.07, 0.03); Na (4.44, -1.08, -0.02)

Relaxed: Na14
Energy released: 21.0 eV, ±2%

Heated to 2200 K, 1.5 ps at each temperature: Na4, 3 Na2 and 4 Na

* * *

Pair of linked rings of single atoms of O, O24

Start (Å):
O 2.28 0.00 0.02
O 1.85 1.09 -0.01
O 0.98 1.92 0.13
O -0.03 2.16 -0.06
O -1.21 1.93 -0.11
O -2.01 0.99 0.04
O -2.12 0.02 0.01
O -1.89 -1.13 -0.01
O -1.21 -2.03 -0.04
O 0.05 -2.15 0.05
O 1.04 -1.91 -0.05
O 1.76 -1.14 0.06
O 4.64 -0.02 0.04
O 4.27 0.01 1.19
O 3.39 0.02 1.92
O 2.33 0.02 2.26
O 1.24 -0.01 1.92
O 0.35 0.04 1.12
O 0.24 0.03 -0.05
O 0.37 0.11 -1.13
O 1.07 0.11 -1.96
O 2.31 0.09 -2.16
O 3.40 -0.02 -1.80
O 4.13 -0.03 -1.10

Relaxed: 4 O3 and 6 O2 (oxygen)
Energy released: 2885 kcal/mol, ±2%

Heated to 2200 K, 1.5 ps at each temperature: 2 O3, 8 O2 (oxygen) and 2 O

* * *

Spider of single atoms of B and N, B22N16

Start (Å):
B 1.07 1.41 0.09
B -0.39 1.72 -0.03
B -1.37 0.72 0.01
B -1.52 -0.69 -0.05
B -0.47 -1.65 0.04
B 1.12 -1.28 -0.02
N 3.06 1.41 0.83
N 4.54 1.85 1.45
N 5.55 2.27 0.08
N 6.49 2.73 -1.09
B 1.25 3.13 0.83
B 1.88 4.45 1.32
B 2.21 5.50 0.06
B 2.66 6.62 -1.20
N -1.26 3.12 0.81
N -1.98 4.37 1.39
N -2.39 5.70 0.16
N -2.72 6.55 -1.19
B -3.10 1.31 0.81
B -4.54 1.80 1.29
B -5.48 2.20 0.10
B -6.46 2.69 -1.14
N -3.23 -1.41 0.88
N -4.55 -1.87 1.46
N -5.57 -2.37 0.08
N -6.55 -2.71 -1.15
B -1.15 -3.10 0.88
B -1.85 -4.50 1.37
B -2.28 -5.56 0.07
B -2.70 -6.53 -1.18
N 1.35 -3.01 0.89
N 1.97 -4.47 1.30
N 2.34 -5.51 0.01
N 2.71 -6.48 -1.22
B 3.17 -1.22 0.84
B 4.46 -1.73 1.38
B 5.47 -2.21 0.08
B 6.63 -2.64 -1.14

Relaxed: B22N4 and 6 N2 (nitrogen)
Energy released: 7626 kJ/mol, ±2%

Relaxed positions (Å):
B 1.19 2.95 0.60
B -0.38 2.69 0.75
B -1.31 1.32 0.74
B -0.82 -0.22 0.51
B -1.89 -1.50 0.53
B -0.21 -1.73 0.25
N 2.00 1.73 0.42
N 2.62 0.81 0.29
N 3.79 2.85 -2.05
N 4.27 3.40 -2.86
B 1.99 4.35 0.60
B 2.62 5.76 0.60
B 3.17 7.18 0.56
B 3.71 8.62 0.50
N -1.12 3.99 0.93
N -1.67 4.94 1.07
N -0.43 5.66 -1.83
N -0.04 6.25 -2.67
B -2.42 0.06 0.78
B -3.03 1.46 1.02
B -4.03 2.65 1.29
B -4.98 3.84 1.55
N -5.57 -1.84 1.39
N -6.02 -2.19 2.32
N -7.89 -2.87 -0.97
N -8.59 -2.96 -1.82
B -1.44 -2.96 0.29
B 0.04 -3.44 0.02
B 1.53 -4.01 -0.26
B 3.00 -4.58 -0.51
N 1.40 -5.37 3.01
N 1.51 -6.30 3.58
N 2.10 -7.86 0.47
N 2.31 -8.55 -0.36
B 1.30 -2.36 -0.04
B 2.81 -2.84 -0.29
B 4.26 -3.42 -0.55
B 4.57 -4.91 -0.75

Heated to 2200 K, 1.5 ps at each temperature: B22 and 8 N2 (nitrogen)